# Calculated vibrations (gas phase, harmonic)

## C=C[C@H]1C[C@@H](C(N)=O)N[C@H]2[C@H]1[C@@H](NC(C)=O)[C@@H](OC)C[C@@H]2O, C15H25N3O4

Harmonic vibrations (cm^-1): 12, 40, 44, 46, 58, 74, 80, 84, 91, 113, 126, 149, 192, 209, 219, 232, 246, 273, 292, 301, 314, 326, 333, 354, 376, 384, 404, 429, 449, 461, 477, 487, 532, 566, 576, 588, 618, 632, 638, 644, 660, 696, 742, 755, 809, 842, 864, 868, 910, 926, 955, 963, 979, 1000, 1011, 1018, 1049, 1050, 1059, 1064, 1082, 1085, 1094, 1112, 1124, 1126, 1148, 1152, 1172, 1180, 1186, 1200, 1211, 1219, 1226, 1248, 1267, 1274, 1288, 1311, 1314, 1327, 1330, 1336, 1348, 1351, 1370, 1377, 1379, 1384, 1384, 1398, 1402, 1408, 1418, 1451, 1462, 1477, 1481, 1488, 1494, 1495, 1505, 1509, 1519, 1553, 1596, 1688, 1738, 1762, 2989, 3003, 3006, 3008, 3023, 3028, 3045, 3050, 3052, 3071, 3071, 3080, 3105, 3121, 3128, 3134, 3139, 3147, 3160, 3228, 3509, 3600, 3646, 3742, 3796
Zero-point energy: 11.036 eV
Entropy at 298.15 K (vibrations below 60 cm^-1 counted as 60): 662.8 J/(mol K)
Rotational constants (GHz): 0.373, 0.222, 0.155

## C=C[C@H]1C[C@H]([C@H](O)[C@H]2C[C@H]3[C@H](B(O)O)SC[C@@H]3N2)NCN1, C13H24BN3O3S

Harmonic vibrations (cm^-1): 18, 35, 43, 55, 64, 84, 95, 100, 130, 144, 196, 211, 231, 254, 263, 286, 310, 323, 332, 360, 392, 414, 438, 463, 491, 505, 523, 536, 547, 564, 578, 586, 638, 655, 672, 685, 689, 700, 723, 744, 778, 822, 830, 842, 854, 856, 892, 927, 944, 948, 958, 976, 994, 1004, 1015, 1021, 1022, 1036, 1055, 1064, 1074, 1084, 1100, 1118, 1127, 1133, 1147, 1150, 1155, 1167, 1172, 1199, 1210, 1232, 1236, 1238, 1258, 1282, 1290, 1303, 1311, 1321, 1330, 1340, 1351, 1362, 1368, 1373, 1380, 1389, 1392, 1394, 1399, 1405, 1448, 1453, 1459, 1470, 1480, 1486, 1493, 1496, 1497, 1505, 1692, 2985, 2997, 3011, 3021, 3037, 3046, 3050, 3054, 3060, 3060, 3066, 3081, 3110, 3120, 3136, 3145, 3159, 3248, 3481, 3491, 3527, 3686, 3775, 3892
Zero-point energy: 10.565 eV
Entropy at 298.15 K (vibrations below 60 cm^-1 counted as 60): 615.6 J/(mol K)
Rotational constants (GHz): 0.624, 0.116, 0.111

## C=C[C@H]1C[C@H]([C@H](O)[C@H]2C[C@H]3[C@H](CS[C@@H]3B(O)O)N2)NCN1, C13H24BN3O3S

Harmonic vibrations (cm^-1): 20, 30, 42, 52, 66, 74, 91, 109, 119, 150, 187, 190, 214, 234, 251, 264, 297, 315, 329, 334, 350, 365, 390, 409, 447, 477, 506, 526, 545, 575, 623, 627, 649, 650, 673, 690, 704, 738, 746, 789, 808, 812, 851, 872, 886, 890, 904, 912, 914, 938, 945, 946, 965, 996, 1012, 1018, 1021, 1042, 1061, 1064, 1068, 1071, 1089, 1107, 1118, 1131, 1146, 1149, 1168, 1182, 1189, 1190, 1209, 1233, 1236, 1247, 1263, 1271, 1278, 1296, 1313, 1319, 1322, 1328, 1338, 1352, 1354, 1361, 1368, 1377, 1378, 1389, 1399, 1411, 1457, 1459, 1464, 1474, 1479, 1482, 1492, 1499, 1507, 1521, 1684, 2962, 2967, 2969, 2976, 3026, 3037, 3038, 3048, 3050, 3068, 3072, 3094, 3094, 3097, 3127, 3136, 3148, 3232, 3498, 3516, 3519, 3778, 3841, 3899
Zero-point energy: 10.543 eV
Entropy at 298.15 K (vibrations below 60 cm^-1 counted as 60): 622.8 J/(mol K)
Rotational constants (GHz): 0.516, 0.138, 0.135

## C=C[C@H]1C[C@H]([C@@H](O)[C@H]2C[C@H]3[C@@H](CS[C@@H]3B(O)O)N2)NCN1, C13H24BN3O3S

Harmonic vibrations (cm^-1): 22, 29, 35, 48, 76, 85, 95, 112, 126, 156, 176, 201, 221, 244, 261, 287, 308, 318, 335, 373, 391, 417, 443, 472, 477, 484, 514, 517, 534, 550, 554, 569, 614, 648, 670, 678, 692, 733, 742, 752, 801, 826, 847, 851, 856, 869, 893, 907, 940, 941, 961, 978, 1006, 1012, 1015, 1028, 1031, 1035, 1050, 1067, 1074, 1102, 1108, 1116, 1127, 1134, 1148, 1157, 1160, 1163, 1177, 1182, 1198, 1214, 1233, 1244, 1260, 1279, 1287, 1295, 1300, 1312, 1332, 1342, 1347, 1359, 1367, 1373, 1374, 1383, 1394, 1402, 1409, 1418, 1431, 1440, 1452, 1463, 1478, 1491, 1496, 1498, 1509, 1512, 1691, 2946, 2950, 2979, 3020, 3023, 3026, 3037, 3040, 3050, 3060, 3071, 3096, 3118, 3120, 3135, 3146, 3157, 3236, 3510, 3512, 3541, 3719, 3781, 3898
Zero-point energy: 10.556 eV
Entropy at 298.15 K (vibrations below 60 cm^-1 counted as 60): 615.0 J/(mol K)
Rotational constants (GHz): 0.654, 0.118, 0.114

## C=C[C@H]1C[C@@H](CC(=O)[C@H]2CNSC2)[C@H](C(C)=O)[C@@H](C)C1, C16H25NO2S

Harmonic vibrations (cm^-1): 19, 40, 43, 56, 62, 74, 95, 107, 131, 141, 158, 165, 190, 199, 202, 237, 242, 259, 291, 300, 357, 379, 384, 400, 431, 444, 458, 511, 528, 541, 564, 566, 579, 602, 676, 691, 714, 732, 795, 826, 861, 876, 892, 901, 908, 922, 936, 937, 943, 970, 994, 1007, 1019, 1024, 1033, 1052, 1055, 1077, 1082, 1089, 1115, 1121, 1131, 1146, 1167, 1172, 1198, 1201, 1237, 1245, 1257, 1259, 1267, 1279, 1290, 1295, 1307, 1315, 1327, 1333, 1341, 1355, 1368, 1380, 1387, 1389, 1395, 1402, 1404, 1419, 1421, 1452, 1466, 1467, 1483, 1485, 1489, 1496, 1504, 1505, 1508, 1692, 1749, 1756, 3000, 3001, 3009, 3014, 3016, 3023, 3032, 3042, 3051, 3058, 3064, 3068, 3072, 3073, 3091, 3105, 3113, 3117, 3128, 3128, 3143, 3147, 3166, 3234, 3486
Zero-point energy: 10.608 eV
Entropy at 298.15 K (vibrations below 60 cm^-1 counted as 60): 632.9 J/(mol K)
Rotational constants (GHz): 0.507, 0.166, 0.143

## C=C[C@H]1C[C@H](C)S[C@](S)(Cc2ccc(C(N)=O)nc2C)C1, C16H22N2OS2

Harmonic vibrations (cm^-1): 24, 32, 44, 56, 73, 99, 108, 129, 145, 156, 157, 195, 202, 204, 224, 240, 256, 268, 299, 306, 311, 324, 336, 360, 368, 391, 400, 420, 426, 453, 500, 520, 530, 561, 594, 616, 650, 666, 683, 707, 710, 729, 748, 781, 806, 830, 874, 885, 900, 918, 934, 940, 948, 991, 1002, 1008, 1009, 1025, 1038, 1047, 1062, 1075, 1098, 1103, 1126, 1135, 1144, 1176, 1179, 1201, 1220, 1244, 1273, 1287, 1297, 1299, 1315, 1324, 1342, 1356, 1360, 1385, 1397, 1400, 1407, 1414, 1436, 1465, 1468, 1478, 1481, 1491, 1499, 1499, 1506, 1509, 1595, 1625, 1636, 1686, 1763, 2690, 3015, 3018, 3034, 3036, 3036, 3041, 3052, 3068, 3070, 3103, 3111, 3113, 3122, 3138, 3152, 3169, 3191, 3227, 3232, 3598, 3748
Zero-point energy: 9.663 eV
Entropy at 298.15 K (vibrations below 60 cm^-1 counted as 60): 640.7 J/(mol K)
Rotational constants (GHz): 0.562, 0.135, 0.120